Bond strengths (computed, gas phase, 298.15 K, from a machine-learned potential, ±0.5 kcal/mol)

**C=CC(=O)CS(C)=O**

bond,radicals formed,bond dissociation enthalpy (kcal/mol)
C-H,[CH]=CC(=O)CS(C)=O + [H] (hydrogen atom),110.9
C-H,C=[C]C(=O)CS(C)=O + [H] (hydrogen atom),107.9
C-H,[CH2]S(=O)CC(=O)C=C + [H] (hydrogen atom),102.3
C-C,[CH]=C (vinyl radical) + CS(=O)C[C]=O,97.1
C-H,C=CC(=O)[CH]S(C)=O + [H] (hydrogen atom),93.8
C-C,C=C[C]=O + [CH2]S(C)=O,83.2
C-S,C=CC(=O)C[S]=O + [CH3] (methyl radical),55.4
C-S,[CH2]C(=O)C=C + C[S]=O,48.3

**C=CC(=O)C[N+](=O)[O-]**

bond,radicals formed,bond dissociation enthalpy (kcal/mol)
C-H,[CH]=CC(=O)C[N+](=O)[O-] + [H] (hydrogen atom),110.5
C-H,C=[C]C(=O)C[N+](=O)[O-] + [H] (hydrogen atom),107.2
C-C,[CH]=C (vinyl radical) + O=[C]C[N+](=O)[O-],96.4
C-H,C=CC(=O)[CH][N+](=O)[O-] + [H] (hydrogen atom),95.6
C-C,C=C[C]=O + [CH2][N+](=O)[O-],79.2
C-N,[CH2]C(=O)C=C + O=[N+][O-],51.0

**C=CC(=O)C[Si](C)(C)C**

bond,radicals formed,bond dissociation enthalpy (kcal/mol)
C-H,[CH]=CC(=O)C[Si](C)(C)C + [H] (hydrogen atom),110.1
C-H,C=[C]C(=O)C[Si](C)(C)C + [H] (hydrogen atom),108.2
C-H,[CH2][Si](C)(C)CC(=O)C=C + [H] (hydrogen atom),101.3
C-C,[CH]=C (vinyl radical) + C[Si](C)(C)C[C]=O,94.4
C-H,C=CC(=O)[CH][Si](C)(C)C + [H] (hydrogen atom),94.3
C-Si,C=CC(=O)C[Si](C)C + [CH3] (methyl radical),92.6
C-Si,[CH2]C(=O)C=C + C[Si](C)C,88.3
C-C,C=C[C]=O + [CH2][Si](C)(C)C,84.3

**C=CC(=O)Cc1ccc(C#N)cc1**

bond,radicals formed,bond dissociation enthalpy (kcal/mol)
C-C,C=CC(=O)Cc1cc[c]cc1 + [C]#N,133.9
C-H,C=CC(=O)Cc1c[c]c(C#N)cc1 + [H] (hydrogen atom),114.5
C-H,C=CC(=O)Cc1[c]cc(C#N)cc1 + [H] (hydrogen atom),113.1
C-H,[CH]=CC(=O)Cc1ccc(C#N)cc1 + [H] (hydrogen atom),110.2
C-H,C=[C]C(=O)Cc1ccc(C#N)cc1 + [H] (hydrogen atom),107.9
C-C,[CH2]C(=O)C=C + N#Cc1cc[c]cc1,97.3
C-C,[CH]=C (vinyl radical) + N#Cc1ccc(C[C]=O)cc1,95.6
C-H,C=CC(=O)[CH]c1ccc(C#N)cc1 + [H] (hydrogen atom),83.2
C-C,C=C[C]=O + [CH2]c1ccc(C#N)cc1,70.0